Bond lengths and angles of N#C[C@H]1CC[C@H]1C1CC1, calculated (isolated molecules, atoms numbered as in the SMILES, hydrogens last):

bond	length (Å)
N1#C2	1.157
C2-C3	1.457
C3-C4	1.553
C4-C5	1.542
C5-C6	1.545
C6-C7	1.491
C7-C8	1.502
C8-C9	1.504
C6-C3	1.564
C9-C7	1.503

angle	value (degrees)
N1-C2-C3	178.3
C2-C3-C4	112.2
C2-C3-C6	112.2
C4-C3-C6	87.6
C3-C4-C5	88.6
C4-C5-C6	88.6
C5-C6-C7	119.9
C5-C6-C3	88.2
C7-C6-C3	119.6
C6-C7-C8	119.3
C6-C7-C9	119.0
C8-C7-C9	60.1
C7-C8-C9	60.0
C8-C9-C7	60.0